Conformers, computed (gas phase, atoms numbered as in the SMILES, hydrogens last, from a machine-learned potential, ±0.4 kJ/mol)

**C#C[C@@H]1N[C@@](O)(S)C[C@@H](C=C)C[C@@H]1NC(=C)OC(F)(F)F**

{"conformer": "1", "shape": "N4-C5-O6-H25 62°; N4-C5-S7-H26 -176°; C8-C9-C10-C11 -123°; C12-C13-N14-C15 68°; C13-N14-C15-C16 15°", "delta_e_kj_per_mol": 0.0}
{"conformer": "2", "shape": "N4-C5-O6-H25 -38°; N4-C5-S7-H26 -68°; C8-C9-C10-C11 118°; C12-C13-N14-C15 74°; C13-N14-C15-C16 5°", "delta_e_kj_per_mol": 3.3}
{"conformer": "3", "shape": "N4-C5-O6-H25 77°; N4-C5-S7-H26 -171°; C8-C9-C10-C11 123°; C12-C13-N14-C15 75°; C13-N14-C15-C16 11°; hydrogen bond N14-H···O6 2.05 Å", "delta_e_kj_per_mol": 5.5}
{"conformer": "4", "shape": "N4-C5-O6-H25 78°; N4-C5-S7-H26 -171°; C8-C9-C10-C11 124°; C12-C13-N14-C15 160°; C13-N14-C15-C16 129°; hydrogen bond N14-H···O6 2.07 Å", "delta_e_kj_per_mol": 10.9}
{"conformer": "5", "shape": "N4-C5-O6-H25 75°; N4-C5-S7-H26 -170°; C8-C9-C10-C11 7°; C12-C13-N14-C15 139°; C13-N14-C15-C16 -18°; hydrogen bond N14-H···O6 2.05 Å", "delta_e_kj_per_mol": 15.3}

**C#C[C@@H]1N[C@@](O)(S)C[C@H](C=C)C[C@@H]1NC(=C)OC(F)(F)F**

{"conformer": "1", "shape": "N4-C5-O6-H25 69°; N4-C5-S7-H26 -169°; C8-C9-C10-C11 119°; C12-C13-N14-C15 161°; C13-N14-C15-C16 -10°", "delta_e_kj_per_mol": 0.0}
{"conformer": "2", "shape": "N4-C5-O6-H25 167°; N4-C5-S7-H26 -62°; C8-C9-C10-C11 120°; C12-C13-N14-C15 81°; C13-N14-C15-C16 -6°", "delta_e_kj_per_mol": 4.8}
{"conformer": "3", "shape": "N4-C5-O6-H25 -59°; N4-C5-S7-H26 179°; C8-C9-C10-C11 121°; C12-C13-N14-C15 82°; C13-N14-C15-C16 -4°", "delta_e_kj_per_mol": 6.9}
{"conformer": "4", "shape": "N4-C5-O6-H25 166°; N4-C5-S7-H26 -61°; C8-C9-C10-C11 119°; C12-C13-N14-C15 87°; C13-N14-C15-C16 -12°", "delta_e_kj_per_mol": 7.5}
{"conformer": "5", "shape": "N4-C5-O6-H25 165°; N4-C5-S7-H26 -60°; C8-C9-C10-C11 -11°; C12-C13-N14-C15 89°; C13-N14-C15-C16 -14°", "delta_e_kj_per_mol": 11.4}

**C#C[C@@H]1N[C@](O)(S)C[C@@H](C=C)C[C@@H]1NC(=C)OC(F)(F)F**

{"conformer": "1", "shape": "N4-C5-O6-H25 -69°; N4-C5-S7-H26 170°; C8-C9-C10-C11 -123°; C12-C13-N14-C15 66°; C13-N14-C15-C16 20°", "delta_e_kj_per_mol": 0.0}
{"conformer": "2", "shape": "N4-C5-O6-H25 -167°; N4-C5-S7-H26 54°; C8-C9-C10-C11 -121°; C12-C13-N14-C15 69°; C13-N14-C15-C16 15°", "delta_e_kj_per_mol": 10.5}
{"conformer": "3", "shape": "N4-C5-O6-H25 175°; N4-C5-S7-H26 -67°; C8-C9-C10-C11 119°; C12-C13-N14-C15 99°; C13-N14-C15-C16 -17°", "delta_e_kj_per_mol": 13.6}
{"conformer": "4", "shape": "N4-C5-O6-H25 40°; N4-C5-S7-H26 143°; C8-C9-C10-C11 138°; C12-C13-N14-C15 166°; C13-N14-C15-C16 -19°", "delta_e_kj_per_mol": 19.6}
{"conformer": "5", "shape": "N4-C5-O6-H25 -66°; N4-C5-S7-H26 -168°; C8-C9-C10-C11 -120°; C12-C13-N14-C15 71°; C13-N14-C15-C16 -4°", "delta_e_kj_per_mol": 21.7}

**C#C[C@@H]1N[C@@H](Oc2cccc3c2CN(C)CC3)CC[C@@H]1C(N)=O**

{"conformer": "1", "shape": "N4-C5-O6-C7 -92°; C5-O6-C7-C8 -57°; C19-C20-C21-N22 -93°; C20-C21-N22-H45 -5°; C2 on C3 equatorial; O6 on C5 axial; C21 on C20 axial; hydrogen bond N22-H···N4 2.11 Å", "delta_e_kj_per_mol": 0.0}
{"conformer": "2", "shape": "N4-C5-O6-C7 -152°; C5-O6-C7-C8 -101°; C19-C20-C21-N22 4°; C20-C21-N22-H45 -174°; C2 on C3 axial; O6 on C5 equatorial; C21 on C20 equatorial", "delta_e_kj_per_mol": 18.3}
{"conformer": "3", "shape": "N4-C5-O6-C7 -78°; C5-O6-C7-C8 9°; C19-C20-C21-N22 -35°; C20-C21-N22-H45 -21°; C2 on C3 axial; O6 on C5 equatorial; C21 on C20 equatorial", "delta_e_kj_per_mol": 23.1}
{"conformer": "4", "shape": "N4-C5-O6-C7 -74°; C5-O6-C7-C8 5°; C19-C20-C21-N22 129°; C20-C21-N22-H45 169°", "delta_e_kj_per_mol": 28.8}
{"conformer": "5", "shape": "N4-C5-O6-C7 -164°; C5-O6-C7-C8 2°; C19-C20-C21-N22 -66°; C20-C21-N22-H45 -170°; hydrogen bond N22-H···N4 2.27 Å", "delta_e_kj_per_mol": 29.1}

**C#C[C@@H]1N[C@@H](S(=O)(=O)NCC)Cc2c1ncnc2[P@@](C)CCNN**

{"conformer": "1", "shape": "N4-C5-S6-O7 -175°; C5-S6-N9-C10 -64°; S6-N9-C10-C11 -165°; N17-C18-P19-C20 -2°; C18-P19-C21-C22 175°", "delta_e_kj_per_mol": 0.0}
{"conformer": "2", "shape": "N4-C5-S6-O7 54°; C5-S6-N9-C10 -65°; S6-N9-C10-C11 -164°; N17-C18-P19-C20 9°; C18-P19-C21-C22 -30°", "delta_e_kj_per_mol": 1.2}
{"conformer": "3", "shape": "N4-C5-S6-O7 49°; C5-S6-N9-C10 -109°; S6-N9-C10-C11 136°; N17-C18-P19-C20 -17°; C18-P19-C21-C22 72°", "delta_e_kj_per_mol": 5.4}
{"conformer": "4", "shape": "N4-C5-S6-O7 50°; C5-S6-N9-C10 73°; S6-N9-C10-C11 152°; N17-C18-P19-C20 -108°; C18-P19-C21-C22 -172°", "delta_e_kj_per_mol": 12.4}
{"conformer": "5", "shape": "N4-C5-S6-O7 58°; C5-S6-N9-C10 99°; S6-N9-C10-C11 -172°; N17-C18-P19-C20 -116°; C18-P19-C21-C22 -67°", "delta_e_kj_per_mol": 14.5}

**C#C[C@@H]1N[C@@H](S(=O)(=O)NCC)Cc2c1ncnc2[P@](C)CCNN**

{"conformer": "1", "shape": "N4-C5-S6-O7 -50°; C5-S6-N9-C10 99°; S6-N9-C10-C11 -173°; N17-C18-P19-C20 42°; C18-P19-C21-C22 -64°; hydrogen bond N24-H···O8 2.28 Å", "delta_e_kj_per_mol": 0.0}
{"conformer": "2", "shape": "N4-C5-S6-O7 -178°; C5-S6-N9-C10 -71°; S6-N9-C10-C11 104°; N17-C18-P19-C20 -22°; C18-P19-C21-C22 36°", "delta_e_kj_per_mol": 8.7}
{"conformer": "3", "shape": "N4-C5-S6-O7 87°; C5-S6-N9-C10 94°; S6-N9-C10-C11 84°; N17-C18-P19-C20 -6°; C18-P19-C21-C22 58°; hydrogen bond N23-H···O7 2.16 Å", "delta_e_kj_per_mol": 14.8}
{"conformer": "4", "shape": "N4-C5-S6-O7 -178°; C5-S6-N9-C10 -71°; S6-N9-C10-C11 -153°; N17-C18-P19-C20 106°; C18-P19-C21-C22 70°", "delta_e_kj_per_mol": 17.7}
{"conformer": "5", "shape": "N4-C5-S6-O7 50°; C5-S6-N9-C10 78°; S6-N9-C10-C11 -114°; N17-C18-P19-C20 104°; C18-P19-C21-C22 72°", "delta_e_kj_per_mol": 20.9}